Geometry, calculated (isolated molecules, Å, at the energy minimum):

32
C12H15NO4
C -1.153 0.696 -1.904
H -2.926 2.278 -0.389
O -0.771 -1.261 -0.481
C 0.784 0.610 -0.243
C 0.061 -1.993 -1.371
C -1.650 0.738 0.466
C 0.954 -0.833 1.835
C -2.669 0.634 -1.755
H -3.819 0.832 0.076
H 1.106 -1.686 -1.284
H 3.328 -1.278 3.984
C 3.488 0.025 2.302
H -2.648 -1.252 -1.326
C 2.830 -0.876 3.111
O -3.172 -0.685 -1.901
H -0.046 -1.202 1.666
H -0.833 1.732 -2.008
C 2.824 0.532 1.184
N 1.576 -1.312 2.903
H -0.263 -1.885 -2.406
O 3.461 1.412 0.417
H 4.495 0.351 2.514
C -0.646 0.163 -0.563
O 1.309 1.455 -0.967
C -2.882 1.190 -0.345
H -1.886 -0.040 1.189
H 2.834 1.667 -0.294
H -1.206 1.569 1.014
H -0.025 -3.035 -1.077
H -3.182 1.226 -2.509
C 1.508 0.087 0.927
H -0.781 0.143 -2.764
SMILES: CO[C@]1(C(=O)c2cnccc2O)CC[C@H](O)C1